Deprotonation enthalpies, calculated (isolated molecules, 298.15 K, ±2 kJ/mol)

CCCOC(=O)C(N)C(C)=O:

ion formed                atom  deprotonation enthalpy (kJ/mol)
CCCOC(=O)[C-](N)C(C)=O    C     1437
[CH2-]C(=O)C(N)C(=O)OCCC  C     1491
CCCOC(=O)C([NH-])C(C)=O   N     1581

CCCOC(=O)C(N)C(C)C:

ion formed              atom  deprotonation enthalpy (kJ/mol)
CCCOC(=O)[C-](N)C(C)C   C     1549
CCCOC(=O)C([NH-])C(C)C  N     1610

CCCOC(=O)C(N)C(F)(F)F:

ion formed                 atom  deprotonation enthalpy (kJ/mol)
CCCOC(=O)[C-](N)C(F)(F)F   C     1485
CCCOC(=O)C([NH-])C(F)(F)F  N     1565

CCCOC(=O)C(N)C=O:

ion formed            atom  deprotonation enthalpy (kJ/mol)
CCCOC(=O)[C-](N)C=O   C     1417
CCCOC(=O)C([NH-])C=O  N     1566

CCCOC(=O)C(N)CC:

ion formed           atom  deprotonation enthalpy (kJ/mol)
CCCOC(=O)[C-](N)CC   C     1551
CCCOC(=O)C([NH-])CC  N     1614

CCCOC(=O)C(N)CN:

ion formed           atom  deprotonation enthalpy (kJ/mol)
CCCOC(=O)[C-](N)CN   C     1540
CCCOC(=O)C([NH-])CN  N     1594
CCCOC(=O)C(N)C[NH-]  N     1607

CCCOC(=O)C(N)N(C)C:

ion formed              atom  deprotonation enthalpy (kJ/mol)
CCCOC(=O)[C-](N)N(C)C   C     1560
CCCOC(=O)C([NH-])N(C)C  N     1599

CCCOC(=O)C(N)O:

ion formed          atom  deprotonation enthalpy (kJ/mol)
CCCOC(=O)C(N)[O-]   O     1521
CCCOC(=O)[C-](N)O   C     1565
CCCOC(=O)C([NH-])O  N     1572

CCCOC(=O)C(N)OC(C)=O:

ion formed                 atom  deprotonation enthalpy (kJ/mol)
[CH2-]C(=O)OC(N)C(=O)OCCC  C     1525
CCCOC(=O)[C-](N)OC(C)=O    C     1549

CCCOC(=O)C(N)S:

ion formed         atom  deprotonation enthalpy (kJ/mol)
CCCOC(=O)C(N)[S-]  S     1426
CCCOC(=O)[C-](N)S  C     1518

CCCOC(=O)C(N)SC:

ion formed          atom  deprotonation enthalpy (kJ/mol)
CCCOC(=O)[C-](N)SC  C     1518

CCOC(=O)C(N)Br:

ion formed         atom  deprotonation enthalpy (kJ/mol)
CCOC(=O)[C-](N)Br  C     1540